**Enthalpies of homolysis, computed (isolated molecules, 298.15 K, machine-learned potential, ±1.9 kJ/mol)**

NC(F)C(=O)NCF

{"bond": "C-C", "radicals_formed": "N[CH]F + O=[C]NCF", "enthalpy_of_homolysis_kj_per_mol": 359.8}
{"bond": "C-H", "radicals_formed": "N[C](F)C(=O)NCF + [H]", "enthalpy_of_homolysis_kj_per_mol": 365.0}
{"bond": "C-N", "radicals_formed": "[NH2] + O=C([CH]F)NCF", "enthalpy_of_homolysis_kj_per_mol": 367.7}
{"bond": "C-N", "radicals_formed": "NC(F)[C]=O + [NH]CF", "enthalpy_of_homolysis_kj_per_mol": 407.2}
{"bond": "C-F", "radicals_formed": "N[CH]C(=O)NCF + [F]", "enthalpy_of_homolysis_kj_per_mol": 413.6}
{"bond": "C-H", "radicals_formed": "NC(F)C(=O)N[CH]F + [H]", "enthalpy_of_homolysis_kj_per_mol": 413.9}
{"bond": "C-N", "radicals_formed": "[NH]C(=O)C(N)F + [CH2]F", "enthalpy_of_homolysis_kj_per_mol": 427.4}
{"bond": "N-H", "radicals_formed": "[NH]C(F)C(=O)NCF + [H]", "enthalpy_of_homolysis_kj_per_mol": 427.9}
{"bond": "C-F", "radicals_formed": "[CH2]NC(=O)C(N)F + [F]", "enthalpy_of_homolysis_kj_per_mol": 454.3}
{"bond": "N-H", "radicals_formed": "NC(F)C(=O)[N]CF + [H]", "enthalpy_of_homolysis_kj_per_mol": 462.5}

COC(CSC)OC

{"bond": "C-S", "radicals_formed": "[CH2]C(OC)OC + C[S]", "enthalpy_of_homolysis_kj_per_mol": 308.0}
{"bond": "C-S", "radicals_formed": "COC(C[S])OC + [CH3]", "enthalpy_of_homolysis_kj_per_mol": 309.6}
{"bond": "C-C", "radicals_formed": "CO[CH]OC + [CH2]SC", "enthalpy_of_homolysis_kj_per_mol": 337.8}
{"bond": "C-O", "radicals_formed": "[CH3] + COC([O])CSC", "enthalpy_of_homolysis_kj_per_mol": 346.2}
{"bond": "C-O", "radicals_formed": "C[O] + CO[CH]CSC", "enthalpy_of_homolysis_kj_per_mol": 363.7}
{"bond": "C-H", "radicals_formed": "COC([CH]SC)OC + [H]", "enthalpy_of_homolysis_kj_per_mol": 389.4}
{"bond": "C-H", "radicals_formed": "[CH2]SCC(OC)OC + [H]", "enthalpy_of_homolysis_kj_per_mol": 394.2}
{"bond": "C-H", "radicals_formed": "CO[C](CSC)OC + [H]", "enthalpy_of_homolysis_kj_per_mol": 394.9}
{"bond": "C-H", "radicals_formed": "[CH2]OC(CSC)OC + [H]", "enthalpy_of_homolysis_kj_per_mol": 402.0}

C#CCC(F)(F)F

{"bond": "C-C", "radicals_formed": "C#C[CH2] + F[C](F)F", "enthalpy_of_homolysis_kj_per_mol": 366.0}
{"bond": "C-H", "radicals_formed": "C#C[CH]C(F)(F)F + [H]", "enthalpy_of_homolysis_kj_per_mol": 385.7}
{"bond": "C-C", "radicals_formed": "[C]#C + [CH2]C(F)(F)F", "enthalpy_of_homolysis_kj_per_mol": 524.8}
{"bond": "C-F", "radicals_formed": "C#CC[C](F)F + [F]", "enthalpy_of_homolysis_kj_per_mol": 533.9}
{"bond": "C-H", "radicals_formed": "[C]#CCC(F)(F)F + [H]", "enthalpy_of_homolysis_kj_per_mol": 560.9}

CS(=O)(=O)C1CSCS1

{"bond": "C-S", "radicals_formed": "C[S](=O)=O + [CH]1CSCS1", "enthalpy_of_homolysis_kj_per_mol": 260.8}
{"bond": "C-S", "radicals_formed": "[CH3] + O=[S](=O)C1CSCS1", "enthalpy_of_homolysis_kj_per_mol": 298.2}
{"bond": "C-H", "radicals_formed": "CS(=O)(=O)C1CS[CH]S1 + [H]", "enthalpy_of_homolysis_kj_per_mol": 366.1}
{"bond": "C-H", "radicals_formed": "CS(=O)(=O)C1[CH]SCS1 + [H]", "enthalpy_of_homolysis_kj_per_mol": 372.3}
{"bond": "C-H", "radicals_formed": "CS(=O)(=O)[C]1CSCS1 + [H]", "enthalpy_of_homolysis_kj_per_mol": 376.2}
{"bond": "C-H", "radicals_formed": "[CH2]S(=O)(=O)C1CSCS1 + [H]", "enthalpy_of_homolysis_kj_per_mol": 433.6}

C=C(C)C(=N)CCN

{"bond": "C-C", "radicals_formed": "[CH2]C(=N)C(=C)C + [CH2]N", "enthalpy_of_homolysis_kj_per_mol": 312.1}
{"bond": "C-N", "radicals_formed": "[CH2]CC(=N)C(=C)C + [NH2]", "enthalpy_of_homolysis_kj_per_mol": 359.6}
{"bond": "C-C", "radicals_formed": "C=C(C)[C]=N + [CH2]CN", "enthalpy_of_homolysis_kj_per_mol": 370.0}
{"bond": "C-H", "radicals_formed": "[CH2]C(=C)C(=N)CCN + [H]", "enthalpy_of_homolysis_kj_per_mol": 373.6}
{"bond": "C-H", "radicals_formed": "C=C(C)C(=N)C[CH]N + [H]", "enthalpy_of_homolysis_kj_per_mol": 382.3}
{"bond": "N-H", "radicals_formed": "C=C(C)C(=[N])CCN + [H]", "enthalpy_of_homolysis_kj_per_mol": 382.4}
{"bond": "C-H", "radicals_formed": "C=C(C)C(=N)[CH]CN + [H]", "enthalpy_of_homolysis_kj_per_mol": 385.0}
{"bond": "C-C", "radicals_formed": "C=[C]C(=N)CCN + [CH3]", "enthalpy_of_homolysis_kj_per_mol": 404.2}
{"bond": "C-C", "radicals_formed": "C=[C]C + N=[C]CCN", "enthalpy_of_homolysis_kj_per_mol": 408.2}
{"bond": "N-H", "radicals_formed": "C=C(C)C(=N)CC[NH] + [H]", "enthalpy_of_homolysis_kj_per_mol": 420.8}
{"bond": "C-H", "radicals_formed": "[CH]=C(C)C(=N)CCN + [H]", "enthalpy_of_homolysis_kj_per_mol": 463.4}

Nc1cc(NO)ns1

{"bond": "N-O", "radicals_formed": "[NH]c1cc(N)sn1 + [OH]", "enthalpy_of_homolysis_kj_per_mol": 210.9}
{"bond": "O-H", "radicals_formed": "Nc1cc(N[O])ns1 + [H]", "enthalpy_of_homolysis_kj_per_mol": 302.8}
{"bond": "N-H", "radicals_formed": "Nc1cc([N]O)ns1 + [H]", "enthalpy_of_homolysis_kj_per_mol": 317.8}
{"bond": "C-N", "radicals_formed": "Nc1c[c]ns1 + [NH]O", "enthalpy_of_homolysis_kj_per_mol": 354.2}
{"bond": "N-H", "radicals_formed": "[NH]c1cc(NO)ns1 + [H]", "enthalpy_of_homolysis_kj_per_mol": 366.9}
{"bond": "C-N", "radicals_formed": "[NH2] + ONc1c[c]sn1", "enthalpy_of_homolysis_kj_per_mol": 444.9}
{"bond": "C-H", "radicals_formed": "Nc1[c]c(NO)ns1 + [H]", "enthalpy_of_homolysis_kj_per_mol": 491.6}

C=CC(C)CC(F)(F)F

{"bond": "C-C", "radicals_formed": "C=C[CH]CC(F)(F)F + [CH3]", "enthalpy_of_homolysis_kj_per_mol": 312.2}
{"bond": "C-C", "radicals_formed": "C=C[CH]C + [CH2]C(F)(F)F", "enthalpy_of_homolysis_kj_per_mol": 318.5}
{"bond": "C-H", "radicals_formed": "C=C[C](C)CC(F)(F)F + [H]", "enthalpy_of_homolysis_kj_per_mol": 347.4}
{"bond": "C-C", "radicals_formed": "[CH]=C + C[CH]CC(F)(F)F", "enthalpy_of_homolysis_kj_per_mol": 410.8}
{"bond": "C-C", "radicals_formed": "[CH2]C(C)C=C + F[C](F)F", "enthalpy_of_homolysis_kj_per_mol": 421.7}
{"bond": "C-H", "radicals_formed": "C=CC(C)[CH]C(F)(F)F + [H]", "enthalpy_of_homolysis_kj_per_mol": 426.7}
{"bond": "C-H", "radicals_formed": "[CH2]C(C=C)CC(F)(F)F + [H]", "enthalpy_of_homolysis_kj_per_mol": 427.9}
{"bond": "C-H", "radicals_formed": "C=[C]C(C)CC(F)(F)F + [H]", "enthalpy_of_homolysis_kj_per_mol": 453.3}
{"bond": "C-H", "radicals_formed": "[CH]=CC(C)CC(F)(F)F + [H]", "enthalpy_of_homolysis_kj_per_mol": 464.1}
{"bond": "C-F", "radicals_formed": "C=CC(C)C[C](F)F + [F]", "enthalpy_of_homolysis_kj_per_mol": 530.3}

NC(O)n1nnc(O)n1

{"bond": "C-N", "radicals_formed": "[NH2] + O[CH]n1nnc(O)n1", "enthalpy_of_homolysis_kj_per_mol": 351.5}
{"bond": "C-H", "radicals_formed": "N[C](O)n1nnc(O)n1 + [H]", "enthalpy_of_homolysis_kj_per_mol": 366.5}
{"bond": "C-O", "radicals_formed": "N[CH]n1nnc(O)n1 + [OH]", "enthalpy_of_homolysis_kj_per_mol": 370.7}
{"bond": "C-N", "radicals_formed": "N[CH]O + OC1=N[N]N=N1", "enthalpy_of_homolysis_kj_per_mol": 380.8}
{"bond": "O-H", "radicals_formed": "NC(O)n1nnc([O])n1 + [H]", "enthalpy_of_homolysis_kj_per_mol": 388.2}
{"bond": "N-H", "radicals_formed": "[NH]C(O)n1nnc(O)n1 + [H]", "enthalpy_of_homolysis_kj_per_mol": 442.8}
{"bond": "O-H", "radicals_formed": "NC([O])n1nnc(O)n1 + [H]", "enthalpy_of_homolysis_kj_per_mol": 449.4}
{"bond": "C-O", "radicals_formed": "NC(O)n1n[c]nn1 + [OH]", "enthalpy_of_homolysis_kj_per_mol": 509.0}